Isomers (computed, gas phase, 298.15 K):

C12H11F3O2 (±1.1 kJ/mol)

isomer	enthalpy above the lowest of these (kJ/mol)
FC(F)(F)O[C@H]1C[C@@H]1/C=C\Oc1ccccc1	0.0
FC(F)(F)O[C@H]1C[C@@H]1/C=C/Oc1ccccc1	2.5
FC(F)(F)O[C@H]1C[C@H]1/C=C/Oc1ccccc1	4.7
FC(F)(F)O[C@H]1C[C@H]1/C=C\Oc1ccccc1	0.0

C12H9NO4 (±1.1 kJ/mol)

isomer	enthalpy above the lowest of these (kJ/mol)
C=C/C=C(\C(=O)C=O)c1ccc([N+](=O)[O-])cc1	8.2
C=C/C=C(/C(=O)C=O)c1ccc([N+](=O)[O-])cc1	0.0

C10H15NS (±0.9 kJ/mol)

isomer	enthalpy above the lowest of these (kJ/mol)
C=C[C@H](S/C=C\C#N)C(C)(C)C	0.0
C=C[C@H](S/C=C/C#N)C(C)(C)C	1.0

C11H11Br (±2 kJ/mol)

isomer	enthalpy above the lowest of these (kJ/mol)
C=C(/C=C/Br)c1ccc(C)cc1	15.5
BrC1=C[C@H](Cc2ccccc2)C1	60.8
Br/C=C/c1cccc(C2CC2)c1	55.7
C=CC/C=C/c1cccc(Br)c1	32.3
C=C(C)/C=C/c1cccc(Br)c1	0.0

C13H16N8O2 (±1.4 kJ/mol)

isomer	enthalpy above the lowest of these (kJ/mol)
O=C(C[C@H](O)c1nnn(/C=N\c2ccccn2)n1)N1CCNC1	29.4
O=C(C[C@H](O)c1nnn(/C=N/c2ccccn2)n1)N1CCNC1	0.0

C7H13NO2 (±0.8 kJ/mol)

isomer	enthalpy above the lowest of these (kJ/mol)
C=C[C@H](N/C=C\OC)OC	0.0
C=C[C@H](N/C=C/OC)OC	16.0